Bond dissociation enthalpies of CP(C)C(O)=CC(=O)Cc1ccccc1 (calculated, isolated molecules, 298.15 K, some bonds left out, from a machine-learned potential, ±3 kJ/mol):

bond,radicals formed,bond dissociation enthalpy (kJ/mol)
C-H,CP(C)C(O)=[C]C(=O)Cc1ccccc1 + hydrogen atom ([H]),479.7
C-H,CP(C)C(O)=CC(=O)Cc1cc[c]cc1 + hydrogen atom ([H]),473.3
C-H,CP(C)C(O)=CC(=O)Cc1[c]cccc1 + hydrogen atom ([H]),472.6
C-H,CP(C)C(O)=CC(=O)Cc1c[c]ccc1 + hydrogen atom ([H]),471.6
C-O,CP(C)[C]=CC(=O)Cc1ccccc1 + hydroxyl radical ([OH]),465.8
C-C,[CH]=C(O)P(C)C + O=[C]Cc1ccccc1,448.3
C-H,[CH2]P(C)C(O)=CC(=O)Cc1ccccc1 + hydrogen atom ([H]),410.8
C-C,[CH2]C(=O)C=C(O)P(C)C + phenyl radical ([c]1ccccc1),405.9
O-H,CP(C)C([O])=CC(=O)Cc1ccccc1 + hydrogen atom ([H]),395.8
C-H,CP(C)C(O)=CC(=O)[CH]c1ccccc1 + hydrogen atom ([H]),348.5
C-C,CP(C)C(O)=C[C]=O + benzyl radical ([CH2]c1ccccc1),319.8
C-P,methyl radical ([CH3]) + C[P]C(O)=CC(=O)Cc1ccccc1,295.3